Calculated conformers (gas phase, atoms numbered as in the SMILES, hydrogens last, machine-learned potential, ±0.4 kJ/mol):

COC(=O)[C@]12CCN[C@H]1CCCN2

conformer: shape | energy above the lowest (kJ/mol)
- 1: C1-O2-C3-O4 1°; O2-C3-C5-C6 77°; C3 on C5 axial; C6 on C5 equatorial; N8 on C9 axial | 0.00
- 2: C1-O2-C3-O4 0°; O2-C3-C5-C6 -90°; C3 on C5 axial; C6 on C5 equatorial; N8 on C9 axial | 2.12
- 3: C1-O2-C3-O4 0°; O2-C3-C5-C6 33°; C3 on C5 equatorial; C6 on C5 axial; N8 on C9 equatorial | 13.08

COC(=O)[C@]12CCN[C@H]1OCC[C@@]2(Br)[C@H](C)F

- 1: C1-O2-C3-O4 1°; O2-C3-C5-C6 151°; C12-C13-C15-C16 178°; C3 on C5 equatorial; C6 on C5 axial; N8 on C9 equatorial; Br14 on C13 axial; C15 on C13 equatorial | 0.00
- 2: C1-O2-C3-O4 2°; O2-C3-C5-C6 -19°; C12-C13-C15-C16 -55°; C3 on C5 equatorial; C6 on C5 axial; N8 on C9 equatorial; Br14 on C13 axial; C15 on C13 equatorial | 3.74
- 3: C1-O2-C3-O4 2°; O2-C3-C5-C6 -55°; C12-C13-C15-C16 68°; C3 on C5 equatorial; C6 on C5 axial; N8 on C9 equatorial; Br14 on C13 axial; C15 on C13 equatorial | 9.68
- 4: C1-O2-C3-O4 3°; O2-C3-C5-C6 -22°; C12-C13-C15-C16 -50° | 22.61
- 5: C1-O2-C3-O4 4°; O2-C3-C5-C6 -77°; C12-C13-C15-C16 73° | 23.30

COC(=O)[C@]12CCN[C@H]1OCC[C@@]2(Br)[C@@H](C)F

- 1: C1-O2-C3-O4 -1°; O2-C3-C5-C6 133°; C12-C13-C15-C16 -55°; C3 on C5 equatorial; C6 on C5 axial; N8 on C9 equatorial; Br14 on C13 axial; C15 on C13 equatorial | 0.00
- 2: C1-O2-C3-O4 0°; O2-C3-C5-C6 152°; C12-C13-C15-C16 -171°; C3 on C5 equatorial; C6 on C5 axial; N8 on C9 equatorial; Br14 on C13 axial; C15 on C13 equatorial | 2.90
- 3: C1-O2-C3-O4 1°; O2-C3-C5-C6 -48°; C12-C13-C15-C16 -53°; C3 on C5 equatorial; C6 on C5 axial; N8 on C9 equatorial; Br14 on C13 axial; C15 on C13 equatorial | 6.93
- 4: C1-O2-C3-O4 -2°; O2-C3-C5-C6 -18°; C12-C13-C15-C16 -172°; C3 on C5 equatorial; C6 on C5 axial; N8 on C9 equatorial; Br14 on C13 axial; C15 on C13 equatorial | 9.63

COC(=O)[C@]12CCN[C@@H]1OCC[C@]2(Br)[C@H](C)F

- 1: C1-O2-C3-O4 4°; O2-C3-C5-C6 164°; C12-C13-C15-C16 177°; C3 on C5 axial; C6 on C5 equatorial; N8 on C9 equatorial; Br14 on C13 axial; C15 on C13 equatorial | 0.00
- 2: C1-O2-C3-O4 -1°; O2-C3-C5-C6 34°; C12-C13-C15-C16 179°; C3 on C5 axial; C6 on C5 equatorial; N8 on C9 equatorial; Br14 on C13 axial; C15 on C13 equatorial | 1.38
- 3: C1-O2-C3-O4 2°; O2-C3-C5-C6 -159°; C12-C13-C15-C16 177°; C3 on C5 axial; C6 on C5 equatorial; N8 on C9 equatorial; Br14 on C13 axial; C15 on C13 equatorial | 3.35
- 4: C1-O2-C3-O4 -1°; O2-C3-C5-C6 165°; C12-C13-C15-C16 54°; C3 on C5 axial; C6 on C5 equatorial; N8 on C9 equatorial; Br14 on C13 axial; C15 on C13 equatorial | 4.67

COC(=O)[C@]12CCNC[C@H]1C[C@H](C[C@H]1CNCSC1)C2

- 1: C1-O2-C3-O4 0°; O2-C3-C5-C6 -64°; C11-C12-C13-C14 161°; C12-C13-C14-C15 -65°; C3 on C5 equatorial; C20 on C5 axial; C11 on C10 equatorial; C13 on C14 equatorial | 0.00
- 2: C1-O2-C3-O4 0°; O2-C3-C5-C6 -64°; C11-C12-C13-C14 172°; C12-C13-C14-C15 166°; C3 on C5 equatorial; C20 on C5 axial; C11 on C10 equatorial; C13 on C14 equatorial | 2.63
- 3: C1-O2-C3-O4 0°; O2-C3-C5-C6 -61°; C11-C12-C13-C14 60°; C12-C13-C14-C15 63°; C3 on C5 equatorial; C20 on C5 axial; C11 on C10 equatorial; C13 on C14 equatorial | 3.18
- 4: C1-O2-C3-O4 -2°; O2-C3-C5-C6 -15°; C11-C12-C13-C14 -175°; C12-C13-C14-C15 -178° | 5.30
- 5: C1-O2-C3-O4 1°; O2-C3-C5-C6 170°; C11-C12-C13-C14 58°; C12-C13-C14-C15 54° | 6.10

COC(=O)[C@]12CCNC[C@H]1C[C@@H](C[C@H]1CNCSC1)C2

- 1: C1-O2-C3-O4 -1°; O2-C3-C5-C6 -60°; C11-C12-C13-C14 -63°; C12-C13-C14-C15 172°; C3 on C5 equatorial; C20 on C5 axial; C11 on C10 equatorial; C13 on C14 equatorial | 0.00
- 2: C1-O2-C3-O4 0°; O2-C3-C5-C6 -59°; C11-C12-C13-C14 -171°; C12-C13-C14-C15 158°; C3 on C5 equatorial; C20 on C5 axial; C11 on C10 equatorial; C13 on C14 equatorial | 5.79
- 3: C1-O2-C3-O4 -1°; O2-C3-C5-C6 -64°; C11-C12-C13-C14 -175°; C12-C13-C14-C15 -80°; C3 on C5 equatorial; C20 on C5 axial; C11 on C10 equatorial; C13 on C14 equatorial | 8.49
- 4: C1-O2-C3-O4 0°; O2-C3-C5-C6 -176°; C11-C12-C13-C14 -61°; C12-C13-C14-C15 176° | 14.24